**Calculated tautomers (isolated molecules, 298.15 K, ±0.02 eV)**

| tautomer A | tautomer B | ΔH (A to B) (eV) | ΔG (A to B) (eV) | B at equilibrium (%) |
| --- | --- | --- | --- | --- |
| C#Cc1ccc(O)nc1 | C#Cc1ccc(=O)[nH]c1 | 0.041 | 0.034 | 21 |
| C#Cc1ccc(OC(C)=O)cn1 | C#Cc1ccc(OC(=C)O)cn1 | 1.062 | 1.079 | <1 |
| C#Cc1ccc(OC(C)=O)nc1 | C#Cc1ccc(OC(=C)O)nc1 | 0.891 | 0.936 | <1 |
| C#Cc1ccc(S)nc1 | C#Cc1ccc(=S)[nH]c1 | 0.080 | 0.096 | 2 |